## Computed conformers (isolated molecules, atoms numbered as in the SMILES, hydrogens last, machine-learned potential, ±0.1 kcal/mol)

### C[P@](CS(N)(=O)=O)n1ncnc1NC(=O)CNO

conformer	shape	ΔE (kcal/mol)
1	C1-P2-C3-S4 175°; P2-C3-S4-N5 170°; C3-S4-N5-H24 124°; C1-P2-N8-N9 60°; N11-C12-N13-C14 -127°; hydrogen bond N13-H···O18 1.95 Å	0.00
2	C1-P2-C3-S4 175°; P2-C3-S4-N5 169°; C3-S4-N5-H24 -110°; C1-P2-N8-N9 60°; N11-C12-N13-C14 -129°	0.28
3	C1-P2-C3-S4 91°; P2-C3-S4-N5 -173°; C3-S4-N5-H24 -121°; C1-P2-N8-N9 62°; N11-C12-N13-C14 -127°; hydrogen bond N13-H···O18 1.95 Å	0.56
4	C1-P2-C3-S4 91°; P2-C3-S4-N5 69°; C3-S4-N5-H24 119°; C1-P2-N8-N9 50°; N11-C12-N13-C14 8°; hydrogen bond N17-H···N11 2.13 Å	1.14
5	C1-P2-C3-S4 176°; P2-C3-S4-N5 169°; C3-S4-N5-H24 123°; C1-P2-N8-N9 59°; N11-C12-N13-C14 -126°	1.70

### C[P@](CSCS)c1cn[nH]c1

conformer	shape	ΔE (kcal/mol)
1	C1-P2-C3-S4 -55°; P2-C3-S4-C5 -91°; C3-S4-C5-S6 -61°; S4-C5-S6-H19 -57°; C1-P2-C7-C8 24°	0.00
2	C1-P2-C3-S4 77°; P2-C3-S4-C5 69°; C3-S4-C5-S6 62°; S4-C5-S6-H19 58°; C1-P2-C7-C8 44°	0.15
3	C1-P2-C3-S4 -47°; P2-C3-S4-C5 -128°; C3-S4-C5-S6 59°; S4-C5-S6-H19 52°; C1-P2-C7-C8 27°	0.47
4	C1-P2-C3-S4 -59°; P2-C3-S4-C5 -93°; C3-S4-C5-S6 167°; S4-C5-S6-H19 -74°; C1-P2-C7-C8 28°	1.04
5	C1-P2-C3-S4 -46°; P2-C3-S4-C5 -129°; C3-S4-C5-S6 57°; S4-C5-S6-H19 49°; C1-P2-C7-C8 -164°	1.21

### C[P@](C[N+](=O)[O-])[C@]1(Oc2c[nH]c(CN)c2O)CCO[C@@H](N)C1

conformer	shape	ΔE (kcal/mol)
1	C1-P2-C3-N4 91°; P2-C3-N4-O5 85°; C1-P2-C7-O8 171°; P2-C7-O8-C9 47°; C7-O8-C9-C10 76°; P2 on C7 equatorial; O8 on C7 axial; N21 on C20 axial; hydrogen bond O16-H···O5 1.92 Å	0.00
2	C1-P2-C3-N4 92°; P2-C3-N4-O5 -69°; C1-P2-C7-O8 68°; P2-C7-O8-C9 -85°; C7-O8-C9-C10 -76°; P2 on C7 axial; O8 on C7 equatorial; N21 on C20 equatorial; hydrogen bond O16-H···N14 2.00 Å	2.44
3	C1-P2-C3-N4 -53°; P2-C3-N4-O5 68°; C1-P2-C7-O8 -168°; P2-C7-O8-C9 -48°; C7-O8-C9-C10 -84°	5.53
4	C1-P2-C3-N4 -8°; P2-C3-N4-O5 -91°; C1-P2-C7-O8 158°; P2-C7-O8-C9 82°; C7-O8-C9-C10 -82°; hydrogen bond O16-H···O19 1.84 Å	5.58
5	C1-P2-C3-N4 108°; P2-C3-N4-O5 -74°; C1-P2-C7-O8 67°; P2-C7-O8-C9 -54°; C7-O8-C9-C10 111°; P2 on C7 equatorial; O8 on C7 axial; N21 on C20 axial	6.89

### C[P@](C[N+](=O)[O-])[C@@]1(Oc2c[nH]c(CN)c2O)CCO[C@H](N)C1

conformer	shape	ΔE (kcal/mol)
1	C1-P2-C3-N4 143°; P2-C3-N4-O5 -97°; C1-P2-C7-O8 51°; P2-C7-O8-C9 -179°; C7-O8-C9-C10 -88°; P2 on C7 axial; O8 on C7 equatorial; N21 on C20 equatorial	0.00
2	C1-P2-C3-N4 158°; P2-C3-N4-O5 107°; C1-P2-C7-O8 49°; P2-C7-O8-C9 -115°; C7-O8-C9-C10 81°; hydrogen bond O16-H···O19 1.81 Å	3.80
3	C1-P2-C3-N4 93°; P2-C3-N4-O5 -73°; C1-P2-C7-O8 59°; P2-C7-O8-C9 -171°; C7-O8-C9-C10 -86°; P2 on C7 axial; O8 on C7 equatorial; N21 on C20 equatorial	4.01
4	C1-P2-C3-N4 -61°; P2-C3-N4-O5 -104°; C1-P2-C7-O8 42°; P2-C7-O8-C9 173°; C7-O8-C9-C10 26°; hydrogen bond O16-H···O6 2.09 Å	5.03
5	C1-P2-C3-N4 92°; P2-C3-N4-O5 105°; C1-P2-C7-O8 59°; P2-C7-O8-C9 -178°; C7-O8-C9-C10 88°; P2 on C7 axial; O8 on C7 equatorial; N21 on C20 equatorial	6.50

### C[P@](C[N+](=O)[O-])[C@H]1NC[C@@H](C(=O)O)[C@H]2SCN[C@H]21

conformer	shape	ΔE (kcal/mol)
1	C1-P2-C3-N4 -36°; P2-C3-N4-O5 93°; C1-P2-C7-N8 172°; C9-C10-C11-O12 8°; C10-C11-O13-H29 -179°	0.00
2	C1-P2-C3-N4 -58°; P2-C3-N4-O5 71°; C1-P2-C7-N8 56°; C9-C10-C11-O12 -136°; C10-C11-O13-H29 -8°; P2 on C7 equatorial; C11 on C10 axial; S15 on C14 equatorial; N17 on C18 axial; hydrogen bond O13-H···N8 1.89 Å	0.13
3	C1-P2-C3-N4 174°; P2-C3-N4-O5 -115°; C1-P2-C7-N8 -61°; C9-C10-C11-O12 -138°; C10-C11-O13-H29 -9°; P2 on C7 equatorial; C11 on C10 axial; S15 on C14 equatorial; N17 on C18 axial; hydrogen bond O13-H···N8 1.75 Å	2.07
4	C1-P2-C3-N4 -170°; P2-C3-N4-O5 -63°; C1-P2-C7-N8 68°; C9-C10-C11-O12 -94°; C10-C11-O13-H29 13°; P2 on C7 equatorial; C11 on C10 axial; S15 on C14 equatorial; N17 on C18 axial; hydrogen bond O13-H···N17 1.75 Å	2.56
5	C1-P2-C3-N4 -46°; P2-C3-N4-O5 -84°; C1-P2-C7-N8 157°; C9-C10-C11-O12 -10°; C10-C11-O13-H29 180°; hydrogen bond N8-H···O5 2.29 Å	3.26

### C[P@](C[N+](=O)[O-])[C@H]1c2ncn(CN)c2CCS[C@]1(S)C(C)(C)CCl

conformer	shape	ΔE (kcal/mol)
1	C1-P2-C3-N4 -55°; P2-C3-N4-O5 -123°; C1-P2-C7-C8 56°; C10-N11-C12-N13 -82°; N11-C12-N13-H34 172°	0.00
2	C1-P2-C3-N4 79°; P2-C3-N4-O5 -87°; C1-P2-C7-C8 121°; C10-N11-C12-N13 -97°; N11-C12-N13-H34 -80°	0.47
3	C1-P2-C3-N4 -30°; P2-C3-N4-O5 113°; C1-P2-C7-C8 140°; C10-N11-C12-N13 -108°; N11-C12-N13-H34 -170°	1.22
4	C1-P2-C3-N4 88°; P2-C3-N4-O5 98°; C1-P2-C7-C8 74°; C10-N11-C12-N13 -90°; N11-C12-N13-H34 169°	1.44
5	C1-P2-C3-N4 86°; P2-C3-N4-O5 95°; C1-P2-C7-C8 71°; C10-N11-C12-N13 100°; N11-C12-N13-H34 62°	2.15